Bond dissociation enthalpy by substituent (calculated, isolated molecules, 298.15 K, ±2 kJ/mol):

substituent: molecule; product; bond dissociation enthalpy (kJ/mol)
carbamoyl: C#Cc1cccc(CCC(N)=O)c1; C#Cc1[c]ccc(CCC(N)=O)c1 + [H]; 477.4
benzyl: C#Cc1cccc(CCCc2ccccc2)c1; C#Cc1[c]ccc(CCCc2ccccc2)c1 + [H]; 477.5
phenyl: C#Cc1cccc(CCc2ccccc2)c1; C#Cc1[c]ccc(CCc2ccccc2)c1 + [H]; 477.5
formyl: C#Cc1cccc(CCC=O)c1; C#Cc1[c]ccc(CCC=O)c1 + [H]; 477.6
cyclopropyl: C#Cc1cccc(CCC2CC2)c1; C#Cc1[c]ccc(CCC2CC2)c1 + [H]; 477.7
methyl: C#Cc1cccc(CCC)c1; C#Cc1[c]ccc(CCC)c1 + [H]; 477.7
amino: C#Cc1cccc(CCN)c1; C#Cc1[c]ccc(CCN)c1 + [H]; 477.7
ethyl: C#Cc1cccc(CCCC)c1; C#Cc1[c]ccc(CCCC)c1 + [H]; 477.8
hydroxy: C#Cc1cccc(CCO)c1; C#Cc1[c]ccc(CCO)c1 + [H]; 478.1
cyano: C#Cc1cccc(CCC#N)c1; C#Cc1[c]ccc(CCC#N)c1 + [H]; 478.2
bromo: C#Cc1cccc(CCBr)c1; C#Cc1[c]ccc(CCBr)c1 + [H]; 478.2
nitro: C#Cc1cccc(CC[N+](=O)[O-])c1; C#Cc1[c]ccc(CC[N+](=O)[O-])c1 + [H]; 478.3